Calculated vibrations (isolated molecules, harmonic)

CC(=O)O[C@H]1CCC[C@@H](C(N)=O)O1, C8H13NO4:

Frequencies (harmonic, cm-1): 29, 51, 59, 88, 96, 131, 185, 223, 271, 293, 308, 324, 380, 407, 464, 503, 530, 557, 587, 622, 629, 676, 722, 851, 875, 888, 930, 946, 956, 1008, 1026, 1066, 1072, 1099, 1118, 1135, 1150, 1170, 1210, 1224, 1267, 1286, 1314, 1340, 1351, 1378, 1386, 1403, 1411, 1419, 1438, 1480, 1484, 1487, 1490, 1505, 1611, 1768, 1819, 2995, 3030, 3033, 3049, 3055, 3067, 3096, 3111, 3125, 3142, 3183, 3608, 3751
Zero-point energy: 567 kJ/mol
Entropy at 298.15 K (vibrations below 60 cm^-1 counted as 60): 480.1 J/(mol K)
Rotational constants (GHz): 1.259, 0.518, 0.400

C[C@](C#N)(c1cnn[nH]1)[C@@]1(OC(=O)C2CCCCC2)CCNC1, C16H23N5O2:

Frequencies (harmonic, cm-1): 13, 17, 24, 63, 83, 99, 110, 127, 134, 150, 168, 186, 211, 229, 238, 258, 282, 296, 307, 324, 351, 364, 369, 379, 433, 440, 441, 454, 484, 510, 557, 590, 623, 692, 704, 715, 718, 773, 802, 803, 822, 846, 846, 862, 894, 906, 910, 914, 917, 940, 945, 958, 966, 992, 1016, 1032, 1048, 1053, 1064, 1065, 1072, 1095, 1106, 1111, 1124, 1126, 1131, 1140, 1157, 1170, 1177, 1188, 1216, 1219, 1240, 1248, 1257, 1279, 1291, 1292, 1302, 1310, 1327, 1333, 1351, 1358, 1368, 1377, 1389, 1392, 1403, 1414, 1416, 1419, 1440, 1471, 1488, 1492, 1494, 1494, 1497, 1499, 1502, 1507, 1512, 1528, 1611, 1806, 2283, 2997, 3018, 3018, 3022, 3026, 3038, 3046, 3055, 3065, 3078, 3080, 3082, 3084, 3087, 3095, 3115, 3124, 3146, 3150, 3163, 3231, 3280, 3541
Zero-point energy: 1026 kJ/mol
Entropy at 298.15 K (vibrations below 60 cm^-1 counted as 60): 620.9 J/(mol K)
Rotational constants (GHz): 0.610, 0.147, 0.133

C=CNC(=S)NCc1ccccc1, C10H12N2S:

Frequencies (harmonic, cm-1): 26, 35, 41, 103, 138, 145, 212, 233, 258, 314, 404, 410, 462, 490, 520, 559, 569, 625, 639, 655, 699, 710, 743, 774, 813, 860, 865, 924, 975, 994, 1011, 1012, 1018, 1033, 1048, 1074, 1110, 1175, 1197, 1218, 1250, 1261, 1296, 1310, 1313, 1346, 1370, 1403, 1443, 1489, 1496, 1526, 1534, 1575, 1635, 1653, 1705, 3017, 3092, 3156, 3167, 3184, 3192, 3201, 3211, 3225, 3264, 3577, 3645
Zero-point energy: 536 kJ/mol
Entropy at 298.15 K (vibrations below 60 cm^-1 counted as 60): 467.9 J/(mol K)
Rotational constants (GHz): 1.132, 0.432, 0.369

NC[C@]12CCCNC[C@]1(S(N)(=O)=O)CCC[C@H]2F, C11H22FN3O2S:

Frequencies (harmonic, cm-1): 104, 114, 126, 145, 162, 185, 192, 212, 222, 240, 253, 263, 267, 297, 320, 343, 356, 367, 375, 383, 404, 418, 429, 462, 492, 512, 524, 535, 568, 589, 622, 666, 708, 719, 754, 804, 831, 837, 851, 869, 892, 904, 933, 945, 970, 975, 988, 1020, 1039, 1051, 1089, 1095, 1101, 1119, 1120, 1138, 1145, 1165, 1174, 1193, 1202, 1232, 1243, 1255, 1268, 1292, 1301, 1328, 1334, 1359, 1366, 1382, 1385, 1387, 1391, 1398, 1405, 1409, 1418, 1422, 1432, 1481, 1487, 1492, 1499, 1503, 1510, 1518, 1523, 1527, 1542, 1669, 3027, 3030, 3033, 3038, 3045, 3058, 3060, 3064, 3069, 3082, 3083, 3086, 3089, 3102, 3136, 3138, 3149, 3476, 3516, 3554, 3600, 3617
Zero-point energy: 919 kJ/mol
Entropy at 298.15 K (vibrations below 60 cm^-1 counted as 60): 524.8 J/(mol K)
Rotational constants (GHz): 0.524, 0.461, 0.339